Geometry and vibrations of COC(=O)[C@H]1C[C@H](F)CCC1=O, C8H11FO3, computed (gas phase, Å, at the energy minimum)

23
COC(=O)[C@H]1C[C@H](F)CCC1=O C8H11FO3
C -1.9618 2.8196 1.8195
O -0.9921 1.7847 1.6155
C -1.2778 0.9512 0.6106
O -2.2939 0.9886 -0.0332
C -0.1527 -0.0265 0.3832
C -0.6426 -1.3035 -0.3057
C 0.5051 -2.2302 -0.6397
F 1.0872 -2.6594 0.5601
C 1.5774 -1.5575 -1.4702
C 2.0870 -0.2789 -0.7983
C 0.9350 0.6335 -0.4603
O 0.8553 1.7760 -0.8464
H -1.5807 3.4170 2.6391
H -2.0599 3.4181 0.9181
H -2.9264 2.3878 2.0720
H 0.2999 -0.2804 1.3441
H -1.3558 -1.8190 0.3359
H -1.1679 -1.0371 -1.2238
H 0.1368 -3.1256 -1.1403
H 2.4004 -2.2523 -1.6311
H 1.1512 -1.3203 -2.4472
H 2.7847 0.2595 -1.4346
H 2.5918 -0.5453 0.1329

Harmonic vibrations (cm^-1): 51, 67, 101, 105, 156, 175, 189, 228, 275, 326, 370, 392, 442, 491, 520, 619, 682, 722, 758, 805, 846, 874, 921, 962, 978, 1007, 1051, 1062, 1100, 1133, 1154, 1166, 1185, 1210, 1230, 1233, 1274, 1327, 1345, 1348, 1385, 1392, 1397, 1409, 1478, 1481, 1484, 1495, 1497, 1507, 1777, 1803, 3049, 3054, 3062, 3068, 3071, 3083, 3108, 3116, 3132, 3152, 3183
Zero-point energy: 491 kJ/mol
Entropy at 298.15 K (vibrations below 60 cm^-1 counted as 60): 446.6 J/(mol K)
Rotational constants (GHz): 1.762, 0.605, 0.529